Computed isomers of C11H17N3OS2 (isolated molecules, 298.15 K, machine-learned potential, ±0.7 kcal/mol)

isomer	ΔH relative to the lowest isomer listed (kcal/mol)
O[C@@H](c1ccn[nH]1)[C@@H]1SCNC[C@@H]2SCC[C@@H]12	0.0
CC(=O)CN(C)c1cc2c(n1CN)CSCS2	3.2
c1nnc(CS[C@@H]2NCC[C@H]3CCCO[C@@H]32)s1	4.8
c1nnc(CO[C@@H]2CCS[C@@H]3NCCC[C@H]23)s1	8.1
CN[C@@]1(SC)C[C@H]1/C=N/c1nc(CCO)cs1	19.7
ON(CN[C@@H]1C[C@H]2CCS[C@H]2C1)c1ccns1	28.9